**Conformers (computed, gas phase, atoms numbered as in the SMILES, hydrogens last, ±0.004 eV)**

**COc1nc2ccc(C(C)(C)C)cc2[nH]1**

conformer	shape	relative energy (eV)
1	C1-O2-C3-N4 0°; C7-C8-C9-C10 180°	0.000
2	C1-O2-C3-N4 -180°; C7-C8-C9-C10 -180°	0.281
3	C1-O2-C3-N4 179°; C7-C8-C9-C10 0°	0.297

**COc1nc2ccc(C(C)C)cc2[nH]1**

conformer	shape	relative energy (eV)
1	C1-O2-C3-N4 -1°; C7-C8-C9-C10 -62°	0.000
2	C1-O2-C3-N4 0°; C7-C8-C9-C10 118°	0.002
3	C1-O2-C3-N4 -180°; C7-C8-C9-C10 62°	0.282
4	C1-O2-C3-N4 -179°; C7-C8-C9-C10 118°	0.285

**COc1nc2ccc(CN)cc2[nH]1**

conformer	shape	relative energy (eV)
1	C1-O2-C3-N4 1°; C7-C8-C9-N10 -144°; C8-C9-N10-H21 -177°	0.000
2	C1-O2-C3-N4 1°; C7-C8-C9-N10 87°; C8-C9-N10-H21 -59°	0.010
3	C1-O2-C3-N4 177°; C7-C8-C9-N10 144°; C8-C9-N10-H21 177°	0.278
4	C1-O2-C3-N4 180°; C7-C8-C9-N10 87°; C8-C9-N10-H21 -59°	0.292
5	C1-O2-C3-N4 -178°; C7-C8-C9-N10 50°; C8-C9-N10-H21 63°	0.307